Bond lengths and angles of B(Cc1ccccc1)c1cccs1, computed (gas phase, atoms numbered as in the SMILES, hydrogens last):

{"bond": "B1-C2", "length_angstrom": 1.572}
{"bond": "C2-C3", "length_angstrom": 1.500}
{"bond": "C3:C4", "length_angstrom": 1.396}
{"bond": "C4:C5", "length_angstrom": 1.390}
{"bond": "C5:C6", "length_angstrom": 1.391}
{"bond": "C6:C7", "length_angstrom": 1.390}
{"bond": "C7:C8", "length_angstrom": 1.390}
{"bond": "B1-C9", "length_angstrom": 1.524}
{"bond": "C9:C10", "length_angstrom": 1.389}
{"bond": "C10:C11", "length_angstrom": 1.407}
{"bond": "C11:C12", "length_angstrom": 1.375}
{"bond": "C12:S13", "length_angstrom": 1.698}
{"bond": "C8:C3", "length_angstrom": 1.396}
{"bond": "S13:C9", "length_angstrom": 1.729}

{"angle": "C2-B1-C9", "value_degrees": 127.8}
{"angle": "B1-C2-C3", "value_degrees": 118.1}
{"angle": "C2-C3-C4", "value_degrees": 120.8}
{"angle": "C2-C3-C8", "value_degrees": 120.8}
{"angle": "C4-C3-C8", "value_degrees": 118.3}
{"angle": "C3-C4-C5", "value_degrees": 121.0}
{"angle": "C4-C5-C6", "value_degrees": 120.2}
{"angle": "C5-C6-C7", "value_degrees": 119.5}
{"angle": "C6-C7-C8", "value_degrees": 120.1}
{"angle": "C7-C8-C3", "value_degrees": 121.0}
{"angle": "B1-C9-C10", "value_degrees": 124.1}
{"angle": "B1-C9-S13", "value_degrees": 126.7}
{"angle": "C10-C9-S13", "value_degrees": 109.2}
{"angle": "C9-C10-C11", "value_degrees": 114.2}